Computed bond dissociation enthalpy by substituent (gas phase, 298.15 K, ±0.5 kcal/mol):

substituent,molecule,product,bond dissociation enthalpy (kcal/mol)
H,COCC(C)C,[CH2]C(C)COC + [H],101.7
isopropyl,COCC(C)(C)C(C)C,[CH2]C(C)(COC)C(C)C + [H],101.8
ethyl,CCC(C)(C)COC,[CH2]C(C)(CC)COC + [H],102.0
formyl,COCC(C)(C)C=O,[CH2]C(C)(C=O)COC + [H],102.1
vinyl,C=CC(C)(C)COC,[CH2]C(C)(C=C)COC + [H],102.4
amino,COCC(C)(C)N,[CH2]C(C)(N)COC + [H],102.6
methoxycarbonyl,COCC(C)(C)C(=O)OC,[CH2]C(C)(COC)C(=O)OC + [H],102.7
nitro,COCC(C)(C)[N+](=O)[O-],[CH2]C(C)(COC)[N+](=O)[O-] + [H],102.9

substituent,molecule,product,bond dissociation enthalpy (kcal/mol)
carboxy,O=C(O)COC(=O)NCCl,O=C(O)[CH]OC(=O)NCCl + [H],92.8
carbamoyl,NC(=O)COC(=O)NCCl,NC(=O)[CH]OC(=O)NCCl + [H],93.7
acetyl,CC(=O)COC(=O)NCCl,CC(=O)[CH]OC(=O)NCCl + [H],93.8
cyclopropyl,O=C(NCCl)OCC1CC1,O=C(NCCl)O[CH]C1CC1 + [H],98.0
H,COC(=O)NCCl,[CH2]OC(=O)NCCl + [H],99.8
methylsulfonyl,CS(=O)(=O)COC(=O)NCCl,CS(=O)(=O)[CH]OC(=O)NCCl + [H],100.6
acetamido,CC(=O)NCOC(=O)NCCl,CC(=O)N[CH]OC(=O)NCCl + [H],101.0
bromo,O=C(NCCl)OCBr,O=C(NCCl)O[CH]Br + [H],101.3